Electron affinities of radicals, computed (isolated molecules, 298.15 K, ±0.6 kcal/mol):

radical: anion; electron affinity (kcal/mol)
CN(C)c1cccc(C=C[CH]S(C)(=O)=O)c1: CN(C)c1cccc(C=C[CH-]S(C)(=O)=O)c1; 49.8
[CH2]S(=O)(=O)CC=Cc1cccc(N(C)C)c1: [CH2-]S(=O)(=O)CC=Cc1cccc(N(C)C)c1; 56.5
C[C](C#N)Cc1ccccc1: C[C-](C#N)Cc1ccccc1; 32.4